Conformers (computed, isolated molecules, atoms numbered as in the SMILES, hydrogens last, ±0.1 kcal/mol)

COc1ccncc1-c1ccccc1:

conformer: shape, energy above the lowest (kcal/mol)
1: C1-O2-C3-C4 3°; C7-C8-C9-C10 133°, 0.00
2: C1-O2-C3-C4 109°; C7-C8-C9-C10 -45°, 2.68

COc1ccncc1C(=O)O:

1: C1-O2-C3-C4 0°; C7-C8-C9-O10 -1°; C8-C9-O11-H18 0°, 0.00
2: C1-O2-C3-C4 1°; C7-C8-C9-O10 16°; C8-C9-O11-H18 179°, 0.92
3: C1-O2-C3-C4 0°; C7-C8-C9-O10 -161°; C8-C9-O11-H18 -178°, 0.95